**Cross cut from potassium bromide, K30Br30, calculated**

Root-mean-square spreads of the atoms along three axes (Å): as cut 4.6 × 4.2 × 3.8, relaxed 4.7 × 4.4 × 2.4

Energy released: 10.8 eV, ±2%

---

**Gate cut from silicon carbide, C4H12Si4, heated, 1.5 ps at each temperature**

temperature (K)  bonds left from before heating  pieces  outcome
300              100%                            1       bends but holds
700              100%                            1       bends but holds
1100             100%                            1       bends but holds
1600             100%                            1       bends but holds
2200             100%                            1       bends but holds

---

**Heart cut from potassium bromide, K15Br15, heated, 1.5 ps at each temperature**

| temperature (K) | bonds left from before heating | pieces | outcome |
| --- | --- | --- | --- |
| 300 | 100% | 1 | holds its shape |
| 700 | 100% | 1 | holds its shape |
| 1100 | 91% | 1 | bends but holds |
| 1600 | 65% | 1 | loses its order and draws into a ball |
| 2200 | 51% | 2 | loses its order and sheds a piece |

Pieces at the end of 2200 K: K14Br14 and KBr